**Computed isomers (gas phase, 298.15 K, from a machine-learned potential, ±0.3 kcal/mol)**

C13H16F2N4O3S:

isomer	ΔH relative to the lowest isomer listed (kcal/mol)
CO[C@H]1C[C@H](N)[C@]1(/N=C\c1cc(C(F)F)ns1)C(=O)NC(C)=O	7.3
CO[C@H]1C[C@H](N)[C@@]1(/N=C\c1cc(C(F)F)ns1)C(=O)NC(C)=O	7.9
CO[C@H]1C[C@H](N)[C@@]1(/N=C/c1cc(C(F)F)ns1)C(=O)NC(C)=O	2.3
CO[C@H]1C[C@@H](N)[C@]1(/N=C/c1cc(C(F)F)ns1)C(=O)NC(C)=O	0.0

C4H4F3NO:

isomer	ΔH relative to the lowest isomer listed (kcal/mol)
O=C1N[C@H](C(F)F)[C@@H]1F	0.0
O=C1N[C@H](C(F)F)[C@H]1F	0.3